Bonds broken and formed (computed, gas phase, 298.15 K, bond dissociation enthalpies in kJ/mol, from a machine-learned potential, ±3 kJ/mol)

O=C(O)C(Cc1cccs1)C(F)(F)F + chlorine, ClCl -> O=C(O)C(Cl)C(F)(F)F + 2-chloromethylthiophene, ClCc1cccs1
Broken: C-C in O=C(O)C(Cc1cccs1)C(F)(F)F 311.7, Cl-Cl in chlorine, ClCl 242.0
Formed: C-Cl in O=C(O)C(Cl)C(F)(F)F 314.3, C-Cl in 2-chloromethylthiophene, ClCc1cccs1 285.8
ΔH = 553.7 - 600.1 = -46.4 kJ/mol